# Calculated conformers of C=CC(=O)[C@]1(OC(N)=O)[C@](N)(NC)[C@]1(NC(C)=O)OCNN (gas phase, atoms numbered as in the SMILES, hydrogens last, from a machine-learned potential, ±0.1 kcal/mol)

| conformer | shape | ΔE (kcal/mol) |
| --- | --- | --- |
| 1 | C1-C2-C3-O4 -14°; C2-C3-C5-O6 -7°; C3-C5-O6-C7 -81°; C5-O6-C7-N8 179°; O6-C7-N8-H26 -12°; hydrogen bond N11-H···O9 2.26 Å; hydrogen bond N21-H···O4 2.25 Å | 0.00 |
| 2 | C1-C2-C3-O4 16°; C2-C3-C5-O6 -179°; C3-C5-O6-C7 71°; C5-O6-C7-N8 -161°; O6-C7-N8-H26 171°; hydrogen bond N11-H···O18 2.25 Å; hydrogen bond N15-H···O9 2.05 Å | 0.02 |
| 3 | C1-C2-C3-O4 -20°; C2-C3-C5-O6 -28°; C3-C5-O6-C7 -82°; C5-O6-C7-N8 176°; O6-C7-N8-H26 -17°; hydrogen bond N11-H···O9 2.29 Å | 1.25 |
| 4 | C1-C2-C3-O4 -4°; C2-C3-C5-O6 -7°; C3-C5-O6-C7 -81°; C5-O6-C7-N8 -170°; O6-C7-N8-H26 168°; hydrogen bond N11-H···O18 2.10 Å; hydrogen bond N12-H···O4 1.98 Å | 1.85 |
| 5 | C1-C2-C3-O4 -164°; C2-C3-C5-O6 -108°; C3-C5-O6-C7 86°; C5-O6-C7-N8 -168°; O6-C7-N8-H26 172°; hydrogen bond N11-H···O18 2.24 Å; hydrogen bond N15-H···O9 2.04 Å | 3.42 |